One bond to hydrogen stretched or pressed: calculated positions (bohr) and forces (hartree/bohr, ±0.00018); atoms in the order of the SMILES, hydrogens last

molecule                         bond     relaxed length (bohr)  length (bohr)  force on H, away from its neighbour (hartree/bohr)  energy above the relaxed shape (hartree)
NCC(=O)/C=C/[C@H](O)c1ccc(N)cc1  C10–H24  2.046                  1.803          0.1278                                              0.0137

## NCC(=O)/C=C/[C@H](O)c1ccc(N)cc1

atom x y z Fx Fy Fz
N1 -1.706 -3.901 -9.666 0.0003 0.0004 -0.0001
C2 -2.744 -3.143 -7.255 0.0001 0.0002 0.0001
C3 -0.978 -3.354 -5.000 -0.0002 0.0001 0.0002
O4 1.164 -4.145 -5.229 0.0004 -0.0001 -0.0001
C5 -2.046 -2.527 -2.543 -0.0005 0.0000 -0.0006
C6 -0.653 -2.598 -0.443 0.0003 0.0001 0.0003
C7 -1.524 -1.753 2.106 0.0000 -0.0001 0.0002
O8 -4.125 -1.102 1.942 0.0002 -0.0002 0.0003
C9 0.065 0.425 3.048 0.0006 0.0029 -0.0008
C10 1.538 0.204 5.212 -0.0014 0.1060 -0.0623
C11 2.990 2.214 6.076 -0.0008 0.0024 -0.0023
C12 2.987 4.510 4.780 0.0000 -0.0007 0.0006
N13 4.334 6.578 5.697 0.0005 0.0007 0.0000
C14 1.500 4.741 2.606 -0.0001 0.0005 -0.0002
C15 0.072 2.722 1.751 -0.0007 -0.0005 -0.0006
H16 -0.122 -2.885 -10.009 -0.0002 -0.0001 0.0000
H17 -1.106 -5.713 -9.547 0.0001 -0.0003 0.0001
H18 -4.427 -4.264 -6.835 -0.0002 0.0000 0.0000
H19 -3.395 -1.185 -7.359 0.0000 -0.0001 0.0000
H20 -3.979 -1.861 -2.488 0.0002 0.0000 0.0001
H21 1.277 -3.278 -0.561 0.0000 0.0000 0.0000
H22 -1.273 -3.338 3.418 -0.0001 -0.0002 0.0000
H23 -4.559 -0.229 3.471 0.0000 0.0001 -0.0001
H24 1.558 -1.352 6.122 0.0013 -0.1103 0.0645
H25 4.116 2.012 7.770 0.0002 -0.0003 0.0004
H26 4.798 7.865 4.377 -0.0001 -0.0001 0.0001
H27 5.826 6.130 6.787 0.0000 -0.0001 0.0000
H28 1.471 6.517 1.590 0.0001 -0.0003 0.0002
H29 -1.060 2.920 0.059 0.0002 0.0002 0.0002